Calculated conformers (gas phase, atoms numbered as in the SMILES, hydrogens last, from a machine-learned potential, ±0.4 kJ/mol):

**CP(C)COCOCc1ccncc1**

| conformer | shape | energy above the lowest (kJ/mol) |
| --- | --- | --- |
| 1 | C1-P2-C4-O5 -50°; P2-C4-O5-C6 -175°; C4-O5-C6-O7 67°; O5-C6-O7-C8 63°; C6-O7-C8-C9 67° | 0.0 |
| 2 | C1-P2-C4-O5 -49°; P2-C4-O5-C6 -174°; C4-O5-C6-O7 68°; O5-C6-O7-C8 66°; C6-O7-C8-C9 72° | 0.1 |
| 3 | C1-P2-C4-O5 -49°; P2-C4-O5-C6 -165°; C4-O5-C6-O7 67°; O5-C6-O7-C8 66°; C6-O7-C8-C9 -161° | 1.0 |
| 4 | C1-P2-C4-O5 -173°; P2-C4-O5-C6 -169°; C4-O5-C6-O7 67°; O5-C6-O7-C8 63°; C6-O7-C8-C9 70° | 5.4 |
| 5 | C1-P2-C4-O5 -178°; P2-C4-O5-C6 -83°; C4-O5-C6-O7 -69°; O5-C6-O7-C8 -60°; C6-O7-C8-C9 92° | 5.6 |

**CS(=O)(=O)COCOCBr**

| conformer | shape | energy above the lowest (kJ/mol) |
| --- | --- | --- |
| 1 | C1-S2-C5-O6 -57°; S2-C5-O6-C7 -127°; C5-O6-C7-O8 64°; O6-C7-O8-C9 68°; C7-O8-C9-Br10 73° | 0.0 |
| 2 | C1-S2-C5-O6 -57°; S2-C5-O6-C7 -133°; C5-O6-C7-O8 65°; O6-C7-O8-C9 65°; C7-O8-C9-Br10 70° | 0.0 |
| 3 | C1-S2-C5-O6 62°; S2-C5-O6-C7 91°; C5-O6-C7-O8 74°; O6-C7-O8-C9 -151°; C7-O8-C9-Br10 76° | 7.5 |
| 4 | C1-S2-C5-O6 57°; S2-C5-O6-C7 76°; C5-O6-C7-O8 143°; O6-C7-O8-C9 59°; C7-O8-C9-Br10 66° | 10.0 |
| 5 | C1-S2-C5-O6 -51°; S2-C5-O6-C7 -69°; C5-O6-C7-O8 109°; O6-C7-O8-C9 67°; C7-O8-C9-Br10 72° | 13.0 |

**CS(=O)(=O)COCOCC1CCC1**

| conformer | shape | energy above the lowest (kJ/mol) |
| --- | --- | --- |
| 1 | C1-S2-C5-O6 -55°; S2-C5-O6-C7 -140°; C5-O6-C7-O8 60°; O6-C7-O8-C9 68°; C7-O8-C9-C10 -177° | 0.0 |
| 2 | C1-S2-C5-O6 -93°; S2-C5-O6-C7 86°; C5-O6-C7-O8 -74°; O6-C7-O8-C9 -71°; C7-O8-C9-C10 175° | 5.7 |
| 3 | C1-S2-C5-O6 59°; S2-C5-O6-C7 90°; C5-O6-C7-O8 65°; O6-C7-O8-C9 -172°; C7-O8-C9-C10 175° | 9.3 |
| 4 | C1-S2-C5-O6 94°; S2-C5-O6-C7 -88°; C5-O6-C7-O8 72°; O6-C7-O8-C9 72°; C7-O8-C9-C10 114° | 10.9 |
| 5 | C1-S2-C5-O6 -59°; S2-C5-O6-C7 -89°; C5-O6-C7-O8 -63°; O6-C7-O8-C9 172°; C7-O8-C9-C10 -173° | 11.9 |

**CS(=O)(=O)COCOC[C@H]1CO1**

| conformer | shape | energy above the lowest (kJ/mol) |
| --- | --- | --- |
| 1 | C1-S2-C5-O6 -57°; S2-C5-O6-C7 -136°; C5-O6-C7-O8 60°; O6-C7-O8-C9 69°; C7-O8-C9-C10 73° | 0.0 |
| 2 | C1-S2-C5-O6 -57°; S2-C5-O6-C7 -124°; C5-O6-C7-O8 62°; O6-C7-O8-C9 72°; C7-O8-C9-C10 -170° | 1.3 |
| 3 | C1-S2-C5-O6 59°; S2-C5-O6-C7 91°; C5-O6-C7-O8 67°; O6-C7-O8-C9 66°; C7-O8-C9-C10 171° | 1.5 |
| 4 | C1-S2-C5-O6 -60°; S2-C5-O6-C7 -91°; C5-O6-C7-O8 -65°; O6-C7-O8-C9 -70°; C7-O8-C9-C10 84° | 2.7 |
| 5 | C1-S2-C5-O6 59°; S2-C5-O6-C7 174°; C5-O6-C7-O8 62°; O6-C7-O8-C9 76°; C7-O8-C9-C10 -67° | 6.0 |

**CS(=O)(=O)COCOCCCl**

| conformer | shape | energy above the lowest (kJ/mol) |
| --- | --- | --- |
| 1 | C1-S2-C5-O6 -58°; S2-C5-O6-C7 -124°; C5-O6-C7-O8 61°; O6-C7-O8-C9 73°; C7-O8-C9-C10 -168° | 0.0 |
| 2 | C1-S2-C5-O6 -58°; S2-C5-O6-C7 -149°; C5-O6-C7-O8 55°; O6-C7-O8-C9 63°; C7-O8-C9-C10 -172° | 5.1 |
| 3 | C1-S2-C5-O6 -59°; S2-C5-O6-C7 179°; C5-O6-C7-O8 -66°; O6-C7-O8-C9 -70°; C7-O8-C9-C10 158° | 5.1 |
| 4 | C1-S2-C5-O6 57°; S2-C5-O6-C7 144°; C5-O6-C7-O8 -62°; O6-C7-O8-C9 -59°; C7-O8-C9-C10 -50° | 6.5 |

**CS(=O)(=O)COCOCN**

| conformer | shape | energy above the lowest (kJ/mol) |
| --- | --- | --- |
| 1 | C1-S2-C5-O6 56°; S2-C5-O6-C7 121°; C5-O6-C7-O8 -60°; O6-C7-O8-C9 -75°; C7-O8-C9-N10 163° | 0.0 |
| 2 | C1-S2-C5-O6 57°; S2-C5-O6-C7 159°; C5-O6-C7-O8 -64°; O6-C7-O8-C9 -69°; C7-O8-C9-N10 96°; hydrogen bond N10-H···O4 2.20 Å | 1.7 |
| 3 | C1-S2-C5-O6 60°; S2-C5-O6-C7 91°; C5-O6-C7-O8 66°; O6-C7-O8-C9 70°; C7-O8-C9-N10 175° | 2.5 |
| 4 | C1-S2-C5-O6 -56°; S2-C5-O6-C7 -139°; C5-O6-C7-O8 60°; O6-C7-O8-C9 68°; C7-O8-C9-N10 62° | 9.4 |
| 5 | C1-S2-C5-O6 60°; S2-C5-O6-C7 90°; C5-O6-C7-O8 65°; O6-C7-O8-C9 -171°; C7-O8-C9-N10 176° | 14.3 |